# Conformers (calculated, isolated molecules, atoms numbered as in the SMILES, hydrogens last, machine-learned potential, ±0.004 eV)

## N#CC(=O)c1cncc(/C=N\O)n1

conformer: shape, energy above the lowest (eV)
1: C2-C3-C5-C6 -180°; C8-C9-C10-N11 0°; C10-N11-O12-H17 -180°, 0.000
2: C2-C3-C5-C6 179°; C8-C9-C10-N11 -180°; C10-N11-O12-H17 0°; hydrogen bond O12-H···N13 1.82 Å, 0.083
3: C2-C3-C5-C6 1°; C8-C9-C10-N11 0°; C10-N11-O12-H17 180°, 0.114
4: C2-C3-C5-C6 0°; C8-C9-C10-N11 180°; C10-N11-O12-H17 0°; hydrogen bond O12-H···N13 1.78 Å, 0.149
5: C2-C3-C5-C6 -180°; C8-C9-C10-N11 177°; C10-N11-O12-H17 -179°, 0.171

## C[C@H](C#COc1nnon1)C[C@H]1CCCC[C@H]1/C=N/O

1: C4-O5-C6-N7 -36°; C1-C2-C11-C12 -162°; C2-C11-C12-C13 165°; C16-C17-C18-N19 -102°; C18-N19-O20-H38 -180°; C11 on C12 equatorial; C18 on C17 axial, 0.000
2: C4-O5-C6-N7 178°; C1-C2-C11-C12 -59°; C2-C11-C12-C13 -180°; C16-C17-C18-N19 -120°; C18-N19-O20-H38 180°; C11 on C12 equatorial; C18 on C17 axial, 0.049
3: C4-O5-C6-N7 180°; C1-C2-C11-C12 -179°; C2-C11-C12-C13 68°; C16-C17-C18-N19 -1°; C18-N19-O20-H38 -180°; C11 on C12 equatorial; C18 on C17 axial, 0.082
4: C4-O5-C6-N7 -1°; C1-C2-C11-C12 178°; C2-C11-C12-C13 63°; C16-C17-C18-N19 -118°; C18-N19-O20-H38 -179°; C11 on C12 equatorial; C18 on C17 axial, 0.088
5: C4-O5-C6-N7 -2°; C1-C2-C11-C12 -60°; C2-C11-C12-C13 -180°; C16-C17-C18-N19 -120°; C18-N19-O20-H38 179°; C11 on C12 equatorial; C18 on C17 axial, 0.094

## C[C@H](C#COc1nnon1)C[C@H]1CCCC[C@H]1/C=N\O

1: C4-O5-C6-N7 -2°; C1-C2-C11-C12 176°; C2-C11-C12-C13 56°; C16-C17-C18-N19 -156°; C18-N19-O20-H38 178°; C11 on C12 axial; C18 on C17 equatorial, 0.000
2: C4-O5-C6-N7 -4°; C1-C2-C11-C12 -163°; C2-C11-C12-C13 -50°; C16-C17-C18-N19 -137°; C18-N19-O20-H38 176°; C11 on C12 equatorial; C18 on C17 axial, 0.075
3: C4-O5-C6-N7 180°; C1-C2-C11-C12 177°; C2-C11-C12-C13 57°; C16-C17-C18-N19 -138°; C18-N19-O20-H38 177°, 0.113
4: C4-O5-C6-N7 5°; C1-C2-C11-C12 -100°; C2-C11-C12-C13 62°; C16-C17-C18-N19 -78°; C18-N19-O20-H38 -178°; C11 on C12 axial; C18 on C17 equatorial, 0.172
5: C4-O5-C6-N7 -2°; C1-C2-C11-C12 48°; C2-C11-C12-C13 62°; C16-C17-C18-N19 34°; C18-N19-O20-H38 -179°; C11 on C12 axial; C18 on C17 equatorial, 0.199